Isomers (computed, gas phase, 298.15 K, from a machine-learned potential, ±0.01 eV)

C6H11NOS

isomer                   relative enthalpy (eV)
C1OC[C@@H]2CNC[C@H]2S1   0.034
C1OC[C@@H]2CNC[C@@H]2S1  0.000

C14H21N3S2

isomer                                   relative enthalpy (eV)
c1cc2c(nn1)C[C@@H](SC[C@H]1CCCCNC1)SC2   0.034
c1cc2c(nn1)C[C@@H](SC[C@@H]1CCCCNC1)SC2  0.000